# Geometry, calculated (isolated molecules, Å, at the energy minimum)

## COC(=O)c1ccc(/N=N/[C@]23CCCC[C@@H]2CSCC3)cc1, C17H22N2O2S

Rotational constants (GHz): 0.531, 0.111, 0.101

44
COC(=O)c1ccc(/N=N/[C@]23CCCC[C@@H]2CSCC3)cc1
H 2.1133 -1.9237 1.4520
C 3.5673 -0.7739 -0.8367
O -1.5453 4.7206 3.3165
O -2.9903 5.0868 1.6395
C -0.4383 2.5245 1.9194
N 0.0298 0.1466 -0.9233
C -1.4717 3.3065 1.3978
H -1.6482 -4.3740 -0.4528
C -3.5034 6.1842 2.4020
H -1.5916 -2.0393 -1.2307
N 0.6856 -0.7224 -0.3222
H -0.0526 2.7646 2.8997
C 1.5333 -2.9952 -0.3324
C -1.9820 4.4278 2.2307
C 0.2371 -3.5743 0.2337
C -1.9834 3.0365 0.1306
H 4.4516 -0.4008 -1.3514
C -1.4583 1.9872 -0.6122
H -1.6607 -3.1039 -2.6207
H 0.7699 -2.8949 -2.9652
H 0.8753 0.8544 1.5746
H -2.7771 3.6487 -0.2684
H -3.8671 5.8377 3.3655
H -0.2335 -2.8264 0.8795
H -1.8266 1.7609 -1.6028
H 2.7070 -3.5833 1.3738
H 1.9939 -3.7459 -0.9841
C 2.5087 -1.1957 -1.8451
H -4.3126 6.5954 1.8098
C 0.2548 -2.1700 -2.3283
H -2.7262 6.9269 2.5614
C 1.2327 -1.7746 -1.2201
H 2.2155 -0.3332 -2.4503
C 2.5197 -2.6845 0.7856
H 3.1982 0.0211 -0.1882
S 4.1356 -2.1553 0.1781
H 0.4725 -4.4350 0.8631
C -0.4437 1.2000 -0.0797
H -0.2741 -4.7794 -1.4677
C -0.7258 -3.9761 -0.8776
C -1.0287 -2.7917 -1.7883
C 0.0768 1.4689 1.1872
H 0.0338 -1.2958 -2.9391
H 2.9288 -1.9504 -2.5130

## COC(=O)c1ccc(/N=N/c2ccccn2)c2ccnnc12, C15H11N5O2

Rotational constants (GHz): 0.745, 0.123, 0.108

33
COC(=O)c1ccc(/N=N/c2ccccn2)c2ccnnc12
H 4.4463 3.5093 -3.6461
H 0.4930 2.1697 0.8857
N 1.2696 0.1972 -0.7937
H -5.5127 0.6725 3.7150
C 2.8996 1.2826 -1.8802
C 4.2305 2.5338 -3.2311
C -0.3308 -2.1416 -0.5526
H 5.8464 1.5474 -4.2426
C -5.4029 -0.2485 3.1489
H 3.3321 -0.8106 -1.6705
N -2.4056 -2.1830 1.2833
H -5.2703 -1.0806 3.8350
H 5.2919 -0.6730 -3.2272
C 0.1891 0.2125 0.1278
H -6.2590 -0.4130 2.5060
C -1.9704 0.0708 1.9202
O -4.2758 -0.1606 2.2677
H -1.0200 -4.1455 -0.8798
O -2.9872 0.2350 4.0667
C -3.1127 0.0426 2.8840
N -2.1526 -3.2427 0.5772
H -1.4069 2.0341 2.4955
C -1.1437 -3.2211 -0.3357
C -1.1878 1.1964 1.8486
N 1.7835 1.3210 -0.9913
C 5.0124 1.4350 -3.5660
H 0.4726 -2.1706 -1.2722
C -0.1105 1.2762 0.9455
C -1.6592 -1.0534 1.1090
C 3.6199 0.1167 -2.1403
C 4.7009 0.2030 -3.0017
N 3.1948 2.4736 -2.3926
C -0.5745 -0.9852 0.2076

## COC(=O)c1ccc(NC(=O)[C@H]2CCCNC2)cc1, C14H18N2O3

Rotational constants (GHz): 1.662, 0.113, 0.110

37
COC(=O)c1ccc(NC(=O)[C@H]2CCCNC2)cc1
H -2.1363 1.0884 -1.2384
H 4.8479 -2.8928 -3.4644
C -0.7260 0.4026 1.7752
H 0.1652 -0.0253 2.1994
C 4.3058 -2.4986 -2.6055
H 2.5743 -2.8839 -0.5852
H -0.1343 0.1154 -1.4857
O -3.8567 1.9147 4.1713
H 3.4736 0.6599 -1.4592
O 1.7365 -0.7731 0.8727
C 2.1472 -2.5370 -1.5285
H -6.8053 3.3249 2.5203
C 1.3104 -0.5774 -0.2492
H -6.4133 2.1532 3.8102
O -5.0014 2.4548 2.3188
C -3.9383 1.9487 2.9677
N 0.0960 0.0063 -0.5139
C -2.8967 1.4463 2.0412
H 1.5815 -0.6449 -2.3850
H -3.9253 1.9460 0.2237
H -1.6472 0.8461 3.6599
H -5.6441 3.7473 3.8105
C 2.0856 -0.9996 -1.4790
H 3.9337 -0.6016 -3.5450
H 1.1431 -2.9557 -1.6062
C -2.0289 1.0327 -0.1623
H 4.8049 -2.8735 -1.7079
C -1.7417 0.8911 2.5846
H 3.9538 -0.7218 -0.4868
C 4.3335 -0.9736 -2.5966
C -0.8706 0.4729 0.3874
H 2.5135 -2.8520 -3.5031
C 3.5043 -0.4308 -1.4384
C -6.0304 2.9513 3.1796
N 2.9578 -3.0577 -2.6164
H 5.3625 -0.6182 -2.5206
C -3.0348 1.5152 0.6550

## COC(=O)c1ccc(NC(=O)c2ncon2)cc1C(F)(F)F, C12H8F3N3O4

Rotational constants (GHz): 0.685, 0.118, 0.104

30
COC(=O)c1ccc(NC(=O)c2ncon2)cc1C(F)(F)F
F -1.5840 1.6486 -3.0485
H -2.9278 -3.2841 5.4142
H -1.2759 -1.3556 2.0184
H 2.7055 -0.0788 -1.4362
C 1.2554 3.7029 -3.8254
H 0.9163 3.2677 -4.7618
C 1.7110 -0.0342 -1.0160
C -1.6208 1.6836 -1.7136
H 0.7950 4.6696 -3.6601
C -0.8460 0.0738 -0.0024
C 0.4196 -2.3311 2.4890
C -1.9964 -3.2297 4.8780
H -1.8583 0.0894 0.3758
C -0.3963 -2.8828 3.6175
C 0.1041 -0.7473 0.6073
C 1.3957 -0.8123 0.0887
C 1.2957 1.6370 -2.7510
N -0.3194 -1.4795 1.7223
O 0.8335 2.8882 -2.7250
N -1.7186 -2.5477 3.8179
F -2.8252 1.2169 -1.3522
O -0.9791 -3.9482 5.3462
O 1.5807 -2.6287 2.3255
O 2.0783 1.2206 -3.5674
F -1.5825 2.9619 -1.3339
H 2.3385 3.7854 -3.8387
C 0.7883 0.8227 -1.6075
C -0.5159 0.8587 -1.0958
H 2.1301 -1.4555 0.5417
N 0.0984 -3.7113 4.4927